Conformers (calculated, isolated molecules, atoms numbered as in the SMILES, hydrogens last, machine-learned potential, ±0.4 kJ/mol)

C=C[C@H]([SiH3])OC/C=C/C1CC1:

conformer: shape | relative energy (kJ/mol)
1: C1-C2-C3-Si4 -109°; C2-C3-O5-C6 -66°; C3-O5-C6-C7 -66°; O5-C6-C7-C8 117°; C7-C8-C9-C10 -145° | 0.0
2: C1-C2-C3-Si4 105°; C2-C3-O5-C6 -81°; C3-O5-C6-C7 -74°; O5-C6-C7-C8 119°; C7-C8-C9-C10 91° | 5.1
3: C1-C2-C3-Si4 -108°; C2-C3-O5-C6 -66°; C3-O5-C6-C7 -68°; O5-C6-C7-C8 117°; C7-C8-C9-C10 47° | 7.3
4: C1-C2-C3-Si4 -107°; C2-C3-O5-C6 -68°; C3-O5-C6-C7 -175°; O5-C6-C7-C8 -121°; C7-C8-C9-C10 -20° | 9.2
5: C1-C2-C3-Si4 112°; C2-C3-O5-C6 -148°; C3-O5-C6-C7 78°; O5-C6-C7-C8 7°; C7-C8-C9-C10 -20° | 12.2

C=C[C@H]([SiH3])OC/C=C/C=O:

1: C1-C2-C3-Si4 -107°; C2-C3-O5-C6 -68°; C3-O5-C6-C7 179°; O5-C6-C7-C8 -1°; C7-C8-C9-O10 180° | 0.0
2: C1-C2-C3-Si4 -110°; C2-C3-O5-C6 -72°; C3-O5-C6-C7 -83°; O5-C6-C7-C8 -6°; C7-C8-C9-O10 -179° | 0.4
3: C1-C2-C3-Si4 -108°; C2-C3-O5-C6 -68°; C3-O5-C6-C7 -177°; O5-C6-C7-C8 -135°; C7-C8-C9-O10 179° | 3.3
4: C1-C2-C3-Si4 -108°; C2-C3-O5-C6 -68°; C3-O5-C6-C7 174°; O5-C6-C7-C8 133°; C7-C8-C9-O10 -179° | 3.3
5: C1-C2-C3-Si4 112°; C2-C3-O5-C6 -130°; C3-O5-C6-C7 71°; O5-C6-C7-C8 -126°; C7-C8-C9-O10 -179° | 7.5

C=C[C@H]([SiH3])OC/C=C\C=O:

1: C1-C2-C3-Si4 103°; C2-C3-O5-C6 -79°; C3-O5-C6-C7 176°; O5-C6-C7-C8 178°; C7-C8-C9-O10 0° | 0.0
2: C1-C2-C3-Si4 -108°; C2-C3-O5-C6 -68°; C3-O5-C6-C7 179°; O5-C6-C7-C8 177°; C7-C8-C9-O10 1° | 1.0
3: C1-C2-C3-Si4 103°; C2-C3-O5-C6 -79°; C3-O5-C6-C7 171°; O5-C6-C7-C8 -7°; C7-C8-C9-O10 -179° | 3.5
4: C1-C2-C3-Si4 -109°; C2-C3-O5-C6 -68°; C3-O5-C6-C7 179°; O5-C6-C7-C8 -1°; C7-C8-C9-O10 -179° | 5.0

C=C[C@H]([SiH3])OC/C=C/CCl:

1: C1-C2-C3-Si4 -109°; C2-C3-O5-C6 -73°; C3-O5-C6-C7 -81°; O5-C6-C7-C8 -9°; C7-C8-C9-Cl10 -117° | 0.0
2: C1-C2-C3-Si4 104°; C2-C3-O5-C6 -79°; C3-O5-C6-C7 174°; O5-C6-C7-C8 -127°; C7-C8-C9-Cl10 -119° | 1.5
3: C1-C2-C3-Si4 -107°; C2-C3-O5-C6 -68°; C3-O5-C6-C7 180°; O5-C6-C7-C8 1°; C7-C8-C9-Cl10 -116° | 1.6
4: C1-C2-C3-Si4 113°; C2-C3-O5-C6 -133°; C3-O5-C6-C7 72°; O5-C6-C7-C8 -121°; C7-C8-C9-Cl10 118° | 5.8